Proton affinities (calculated, isolated molecules, 298.15 K, from a machine-learned potential, ±2 kJ/mol)

C#CCC(C)c1cncc(SC2CC(C)(C)CC2C)c1C#C

ion formed: atom, proton affinity (kJ/mol)
C#CCC(C)c1c[nH+]cc(SC2CC(C)(C)CC2C)c1C#C: N, 970
C#CCC(C)c1cncc([SH+]C2CC(C)(C)CC2C)c1C#C: S, 877

N#Cc1ccc(N2C=CCC2)cc1

N#Cc1ccc([NH+]2C=CCC2)cc1: N, 880
[NH+]#Cc1ccc(N2C=CCC2)cc1: N, 876

CC(=O)Oc1ccnc(C=O)c1

CC(=O)Oc1cc[nH+]c(C=O)c1: N, 927
CC(=O)Oc1ccnc(C=[OH+])c1: O, 848
CC(=[OH+])Oc1ccnc(C=O)c1: O, 792

O=S(=O)(CCl)NCBr

O=S(=[OH+])(CCl)NCBr: O, 765

c1ccc(CCC2CO2)cc1

c1ccc(CCC2C[OH+]2)cc1: O, 848